**Calculated vibrations (gas phase, harmonic)**

**OCOc1onnc1/C=N\c1ccc2cnc3cnccc3c2n1, C15H10N6O3**

Vibrational wavenumbers, cm⁻¹: 19, 30, 39, 78, 97, 103, 121, 134, 150, 195, 206, 242, 248, 288, 303, 337, 381, 411, 422, 434, 445, 473, 485, 494, 530, 544, 554, 604, 612, 623, 645, 667, 679, 692, 725, 726, 759, 770, 798, 824, 839, 863, 870, 906, 926, 938, 949, 968, 974, 980, 998, 1004, 1055, 1078, 1080, 1133, 1152, 1173, 1203, 1220, 1234, 1252, 1265, 1281, 1291, 1308, 1329, 1365, 1388, 1410, 1416, 1427, 1433, 1452, 1476, 1477, 1483, 1508, 1528, 1533, 1599, 1612, 1629, 1644, 1652, 1716, 3090, 3139, 3141, 3168, 3179, 3184, 3189, 3214, 3218, 3765
Zero-point energy: 6.645 eV
Entropy at 298.15 K (vibrations below 60 cm^-1 counted as 60): 573.7 J/(mol K)
Rotational constants (GHz): 0.416, 0.205, 0.170

**OC[P@](COCc1cncnn1)c1nc(Br)ns1, C8H9BrN5O2PS**

Vibrational wavenumbers, cm⁻¹: 21, 25, 44, 54, 67, 92, 104, 122, 152, 162, 206, 217, 253, 264, 289, 298, 312, 330, 379, 401, 423, 481, 520, 574, 618, 637, 662, 673, 695, 700, 738, 789, 822, 845, 866, 898, 920, 933, 945, 1000, 1015, 1041, 1058, 1081, 1082, 1118, 1144, 1208, 1217, 1239, 1249, 1276, 1302, 1322, 1348, 1354, 1394, 1412, 1442, 1449, 1456, 1473, 1489, 1497, 1558, 1613, 3012, 3017, 3049, 3090, 3102, 3116, 3170, 3214, 3710
Zero-point energy: 5.012 eV
Entropy at 298.15 K (vibrations below 60 cm^-1 counted as 60): 574.2 J/(mol K)
Rotational constants (GHz): 0.355, 0.262, 0.187

**OCSc1ccccc1CO, C8H10O2S**

Vibrational wavenumbers, cm⁻¹: 46, 78, 103, 147, 215, 233, 258, 320, 357, 372, 397, 446, 488, 539, 610, 672, 694, 730, 760, 775, 840, 897, 937, 970, 976, 1007, 1025, 1059, 1086, 1101, 1149, 1177, 1195, 1234, 1238, 1296, 1320, 1325, 1362, 1427, 1463, 1475, 1485, 1507, 1512, 1614, 1637, 3031, 3052, 3126, 3137, 3166, 3188, 3199, 3210, 3644, 3828
Zero-point energy: 4.596 eV
Entropy at 298.15 K (vibrations below 60 cm^-1 counted as 60): 425.6 J/(mol K)
Rotational constants (GHz): 1.469, 0.786, 0.581

**OCSc1nc(O)no1, C3H4N2O3S**

Vibrational wavenumbers, cm⁻¹: 70, 122, 163, 208, 288, 357, 415, 442, 448, 532, 611, 668, 682, 753, 765, 925, 938, 1012, 1062, 1109, 1226, 1229, 1266, 1337, 1446, 1469, 1483, 1561, 1626, 3067, 3148, 3728, 3808
Zero-point energy: 2.354 eV
Entropy at 298.15 K (vibrations below 60 cm^-1 counted as 60): 377.1 J/(mol K)
Rotational constants (GHz): 2.744, 1.001, 0.756

**OCSc1nccnc1B(O)O, C5H7BN2O3S**

Vibrational wavenumbers, cm⁻¹: 42, 70, 104, 133, 166, 192, 242, 262, 330, 390, 425, 459, 493, 510, 575, 601, 625, 657, 664, 690, 705, 811, 829, 872, 926, 988, 1040, 1073, 1084, 1098, 1107, 1171, 1191, 1216, 1238, 1334, 1347, 1399, 1440, 1462, 1479, 1495, 1567, 1590, 3055, 3142, 3187, 3204, 3729, 3787, 3812
Zero-point energy: 3.720 eV
Entropy at 298.15 K (vibrations below 60 cm^-1 counted as 60): 439.8 J/(mol K)
Rotational constants (GHz): 1.216, 0.661, 0.436